Calculated bond strengths (isolated molecules, 298.15 K, from a machine-learned potential, ±0.02 eV)

Clc1ccc(C(Cl)Cl)cc1

{"bond": "C-Cl", "radicals_formed": "[Cl] (chlorine atom) + ClC(Cl)c1cc[c]cc1", "bond_dissociation_enthalpy_ev": 4.201}
{"bond": "C-C", "radicals_formed": "Clc1cc[c]cc1 + Cl[CH]Cl", "bond_dissociation_enthalpy_ev": 4.284}
{"bond": "C-Cl", "radicals_formed": "Cl[CH]c1ccc(Cl)cc1 + [Cl] (chlorine atom)", "bond_dissociation_enthalpy_ev": 2.896}
{"bond": "C-H", "radicals_formed": "Clc1[c]cc(C(Cl)Cl)cc1 + [H] (hydrogen atom)", "bond_dissociation_enthalpy_ev": 4.979}
{"bond": "C-H", "radicals_formed": "Clc1c[c]c(C(Cl)Cl)cc1 + [H] (hydrogen atom)", "bond_dissociation_enthalpy_ev": 4.921}
{"bond": "C-H", "radicals_formed": "Cl[C](Cl)c1ccc(Cl)cc1 + [H] (hydrogen atom)", "bond_dissociation_enthalpy_ev": 4.132}

C1=CC2C(=C1)C=CC2Cc1ccccc1

{"bond": "C-C", "radicals_formed": "[CH]1C=CC2=CC=CC12 + [CH2]c1ccccc1 (benzyl radical)", "bond_dissociation_enthalpy_ev": 2.570}
{"bond": "C-C", "radicals_formed": "[CH2]C1C=CC2=CC=CC21 + [c]1ccccc1 (phenyl radical)", "bond_dissociation_enthalpy_ev": 4.507}
{"bond": "C-H", "radicals_formed": "[C]1=CC2C(=C1)C=CC2Cc1ccccc1 + [H] (hydrogen atom)", "bond_dissociation_enthalpy_ev": 4.965}
{"bond": "C-H", "radicals_formed": "[C]1=CC=C2C=CC(Cc3ccccc3)C12 + [H] (hydrogen atom)", "bond_dissociation_enthalpy_ev": 5.011}
{"bond": "C-H", "radicals_formed": "C1=C[C]2C(=C1)C=CC2Cc1ccccc1 + [H] (hydrogen atom)", "bond_dissociation_enthalpy_ev": 3.189}
{"bond": "C-H", "radicals_formed": "[C]1=C2C=CC(Cc3ccccc3)C2C=C1 + [H] (hydrogen atom)", "bond_dissociation_enthalpy_ev": 4.997}
{"bond": "C-H", "radicals_formed": "[C]1=CC(Cc2ccccc2)C2C=CC=C12 + [H] (hydrogen atom)", "bond_dissociation_enthalpy_ev": 4.955}
{"bond": "C-H", "radicals_formed": "[C]1=CC2=CC=CC2C1Cc1ccccc1 + [H] (hydrogen atom)", "bond_dissociation_enthalpy_ev": 4.936}
{"bond": "C-H", "radicals_formed": "C1=CC2[C](Cc3ccccc3)C=CC2=C1 + [H] (hydrogen atom)", "bond_dissociation_enthalpy_ev": 3.432}
{"bond": "C-H", "radicals_formed": "[CH](c1ccccc1)C1C=CC2=CC=CC21 + [H] (hydrogen atom)", "bond_dissociation_enthalpy_ev": 3.836}
{"bond": "C-H", "radicals_formed": "[c]1ccccc1CC1C=CC2=CC=CC21 + [H] (hydrogen atom)", "bond_dissociation_enthalpy_ev": 4.876}
{"bond": "C-H", "radicals_formed": "[c]1cccc(CC2C=CC3=CC=CC32)c1 + [H] (hydrogen atom)", "bond_dissociation_enthalpy_ev": 4.878}
{"bond": "C-H", "radicals_formed": "[c]1ccc(CC2C=CC3=CC=CC32)cc1 + [H] (hydrogen atom)", "bond_dissociation_enthalpy_ev": 4.895}